## Conformers, calculated (gas phase, atoms numbered as in the SMILES, hydrogens last, machine-learned potential, ±0.1 kcal/mol)

### C=CC[C@@H](C=C)S/C=C/C(N)=O

| conformer | shape | energy above the lowest (kcal/mol) |
| --- | --- | --- |
| 1 | C1-C2-C3-C4 119°; C2-C3-C4-C5 64°; C3-C4-C5-C6 -126°; C3-C4-S7-C8 176°; C4-S7-C8-C9 -178° | 0.00 |
| 2 | C1-C2-C3-C4 -133°; C2-C3-C4-C5 66°; C3-C4-C5-C6 14°; C3-C4-S7-C8 -68°; C4-S7-C8-C9 168° | 1.23 |
| 3 | C1-C2-C3-C4 118°; C2-C3-C4-C5 64°; C3-C4-C5-C6 -117°; C3-C4-S7-C8 -63°; C4-S7-C8-C9 180° | 1.59 |
| 4 | C1-C2-C3-C4 0°; C2-C3-C4-C5 71°; C3-C4-C5-C6 9°; C3-C4-S7-C8 -68°; C4-S7-C8-C9 168° | 1.61 |
| 5 | C1-C2-C3-C4 -111°; C2-C3-C4-C5 177°; C3-C4-C5-C6 6°; C3-C4-S7-C8 86°; C4-S7-C8-C9 -175° | 1.61 |

### C=CC[C@@H](C=C)S/C=C/[C@@H]1CO1

| conformer | shape | energy above the lowest (kcal/mol) |
| --- | --- | --- |
| 1 | C1-C2-C3-C4 127°; C2-C3-C4-C5 177°; C3-C4-C5-C6 -126°; C3-C4-S7-C8 176°; C4-S7-C8-C9 -152° | 0.00 |
| 2 | C1-C2-C3-C4 -119°; C2-C3-C4-C5 173°; C3-C4-C5-C6 10°; C3-C4-S7-C8 -64°; C4-S7-C8-C9 150° | 0.14 |
| 3 | C1-C2-C3-C4 124°; C2-C3-C4-C5 174°; C3-C4-C5-C6 9°; C3-C4-S7-C8 -62°; C4-S7-C8-C9 149° | 0.44 |
| 4 | C1-C2-C3-C4 114°; C2-C3-C4-C5 69°; C3-C4-C5-C6 14°; C3-C4-S7-C8 71°; C4-S7-C8-C9 -150° | 1.02 |

### C=CC[C@@H](C=C)S/C=C/[C@H]1CO1

| conformer | shape | energy above the lowest (kcal/mol) |
| --- | --- | --- |
| 1 | C1-C2-C3-C4 118°; C2-C3-C4-C5 64°; C3-C4-C5-C6 -127°; C3-C4-S7-C8 174°; C4-S7-C8-C9 147° | 0.00 |
| 2 | C1-C2-C3-C4 119°; C2-C3-C4-C5 68°; C3-C4-C5-C6 15°; C3-C4-S7-C8 -64°; C4-S7-C8-C9 145° | 0.44 |
| 3 | C1-C2-C3-C4 117°; C2-C3-C4-C5 -60°; C3-C4-C5-C6 -126°; C3-C4-S7-C8 170°; C4-S7-C8-C9 155° | 0.56 |
| 4 | C1-C2-C3-C4 116°; C2-C3-C4-C5 68°; C3-C4-C5-C6 -121°; C3-C4-S7-C8 69°; C4-S7-C8-C9 175° | 1.43 |
| 5 | C1-C2-C3-C4 117°; C2-C3-C4-C5 66°; C3-C4-C5-C6 -116°; C3-C4-S7-C8 -63°; C4-S7-C8-C9 -145° | 1.76 |

### C=CC[C@@H](C=C)S/C=C\[C@H]1CO1

| conformer | shape | energy above the lowest (kcal/mol) |
| --- | --- | --- |
| 1 | C1-C2-C3-C4 121°; C2-C3-C4-C5 176°; C3-C4-C5-C6 9°; C3-C4-S7-C8 -60°; C4-S7-C8-C9 132° | 0.00 |
| 2 | C1-C2-C3-C4 118°; C2-C3-C4-C5 -59°; C3-C4-C5-C6 -123°; C3-C4-S7-C8 173°; C4-S7-C8-C9 176° | 1.23 |
| 3 | C1-C2-C3-C4 2°; C2-C3-C4-C5 71°; C3-C4-C5-C6 9°; C3-C4-S7-C8 -65°; C4-S7-C8-C9 149° | 1.54 |
| 4 | C1-C2-C3-C4 117°; C2-C3-C4-C5 64°; C3-C4-C5-C6 -124°; C3-C4-S7-C8 175°; C4-S7-C8-C9 -179° | 2.01 |
| 5 | C1-C2-C3-C4 116°; C2-C3-C4-C5 -62°; C3-C4-C5-C6 -126°; C3-C4-S7-C8 57°; C4-S7-C8-C9 -145° | 2.44 |

### C=CC[C@@H](C=C)S/C=C/CC(C)=O

| conformer | shape | energy above the lowest (kcal/mol) |
| --- | --- | --- |
| 1 | C1-C2-C3-C4 115°; C2-C3-C4-C5 75°; C3-C4-C5-C6 -119°; C3-C4-S7-C8 69°; C4-S7-C8-C9 8° | 0.00 |
| 2 | C1-C2-C3-C4 -115°; C2-C3-C4-C5 174°; C3-C4-C5-C6 9°; C3-C4-S7-C8 -64°; C4-S7-C8-C9 141° | 0.96 |
| 3 | C1-C2-C3-C4 120°; C2-C3-C4-C5 65°; C3-C4-C5-C6 -127°; C3-C4-S7-C8 175°; C4-S7-C8-C9 141° | 1.20 |
| 4 | C1-C2-C3-C4 126°; C2-C3-C4-C5 177°; C3-C4-C5-C6 -125°; C3-C4-S7-C8 177°; C4-S7-C8-C9 -142° | 1.23 |
| 5 | C1-C2-C3-C4 117°; C2-C3-C4-C5 68°; C3-C4-C5-C6 14°; C3-C4-S7-C8 -62°; C4-S7-C8-C9 -110° | 2.45 |

### C=CC[C@@H](C=C)S/C=C/CCl

| conformer | shape | energy above the lowest (kcal/mol) |
| --- | --- | --- |
| 1 | C1-C2-C3-C4 119°; C2-C3-C4-C5 64°; C3-C4-C5-C6 -126°; C3-C4-S7-C8 176°; C4-S7-C8-C9 -150° | 0.00 |
| 2 | C1-C2-C3-C4 122°; C2-C3-C4-C5 176°; C3-C4-C5-C6 10°; C3-C4-S7-C8 -60°; C4-S7-C8-C9 140° | 0.11 |
| 3 | C1-C2-C3-C4 118°; C2-C3-C4-C5 64°; C3-C4-C5-C6 -124°; C3-C4-S7-C8 176°; C4-S7-C8-C9 -179° | 0.25 |
| 4 | C1-C2-C3-C4 126°; C2-C3-C4-C5 179°; C3-C4-C5-C6 -123°; C3-C4-S7-C8 179°; C4-S7-C8-C9 160° | 0.70 |
| 5 | C1-C2-C3-C4 114°; C2-C3-C4-C5 -61°; C3-C4-C5-C6 -126°; C3-C4-S7-C8 170°; C4-S7-C8-C9 145° | 0.99 |